**Electron affinities of radicals (computed, gas phase, 298.15 K, machine-learned potential, ±0.5 kcal/mol)**

{"radical": "CSCC=C[CH]C(=O)O", "anion": "CSCC=C[CH-]C(=O)O", "electron_affinity_kcal_per_mol": 46.4}
{"radical": "CSCC=CCC([O])=O", "anion": "CSCC=CCC(=O)[O-]", "electron_affinity_kcal_per_mol": 84.2}
{"radical": "CSCC=C[CH]C(C)=O", "anion": "CSCC=C[CH-]C(C)=O", "electron_affinity_kcal_per_mol": 45.8}
{"radical": "[CH2]C(=O)CC=CCSC", "anion": "[CH2-]C(=O)CC=CCSC", "electron_affinity_kcal_per_mol": 49.5}
{"radical": "CSCC=C[CH]C=O", "anion": "CSCC=C[CH-]C=O", "electron_affinity_kcal_per_mol": 49.2}
{"radical": "CSCC=CCC[NH]", "anion": "CSCC=CCC[NH-]", "electron_affinity_kcal_per_mol": 25.2}
{"radical": "CSCC=CCO[O]", "anion": "CSCC=CCO[O-]", "electron_affinity_kcal_per_mol": 36.7}
{"radical": "CSCC=CC[S]", "anion": "CSCC=CC[S-]", "electron_affinity_kcal_per_mol": 53.8}